Relaxed molecules: calculated positions (Å); atoms in the order of the SMILES, hydrogens last

29
C12H11NO5
O -2.009 2.387 0.399
C -2.382 1.655 1.280
O -3.673 1.516 1.618
C -1.486 0.790 2.122
C -0.023 0.999 1.792
C 0.415 2.444 1.962
O 0.083 3.204 2.833
N 1.311 2.720 0.946
C 1.444 1.712 0.010
O 2.205 1.715 -0.920
C 0.429 0.623 0.383
O 0.981 -0.671 0.395
C 0.870 -1.434 -0.744
C 0.725 -0.904 -2.019
C 0.609 -1.775 -3.102
C 0.657 -3.150 -2.920
C 0.825 -3.664 -1.636
C 0.928 -2.811 -0.547
H -4.178 2.103 1.041
H -1.772 -0.252 1.977
H -1.678 1.031 3.167
H 0.585 0.413 2.486
H 1.796 3.600 0.872
H -0.397 0.688 -0.329
H 0.746 0.163 -2.182
H 0.498 -1.364 -4.095
H 0.572 -3.814 -3.766
H 0.869 -4.733 -1.480
H 1.050 -3.191 0.457

SMILES: O=C(O)C[C@@H]1C(=O)NC(=O)[C@H]1Oc1ccccc1


33
C14H16N2O
N -4.611 -0.700 -0.130
C -3.265 -0.866 0.204
C -2.621 -2.084 -0.008
C -1.267 -2.222 0.279
C -0.515 -1.158 0.776
C 0.959 -1.301 1.028
C 1.827 -0.846 -0.162
N 3.201 -1.141 0.150
O 1.448 -1.579 -1.325
C 1.685 0.651 -0.385
C 1.001 1.163 -1.483
C 0.819 2.537 -1.625
C 1.321 3.412 -0.671
C 2.019 2.908 0.423
C 2.200 1.538 0.564
C -1.171 0.058 0.983
C -2.520 0.206 0.704
H -5.150 -1.550 -0.109
H -5.074 0.035 0.377
H -3.181 -2.927 -0.391
H -0.790 -3.182 0.122
H 1.260 -0.725 1.902
H 1.203 -2.349 1.220
H 3.316 -2.145 0.210
H 3.796 -0.812 -0.600
H 0.485 -1.599 -1.365
H 0.615 0.490 -2.234
H 0.282 2.919 -2.482
H 1.175 4.477 -0.780
H 2.424 3.583 1.164
H 2.749 1.145 1.409
H -0.615 0.905 1.365
H -3.005 1.160 0.871

SMILES: Nc1ccc(C[C@@](N)(O)c2ccccc2)cc1


18
C6H9NO2
N -0.771 -3.175 -0.052
C -0.580 -2.085 -0.389
C -0.313 -0.699 -0.753
C 1.165 -0.296 -0.661
C 1.074 1.225 -0.597
C -0.083 1.474 0.371
C -1.073 0.319 0.150
O -1.584 -0.232 1.348
O -0.458 -0.734 2.118
H -0.653 -0.555 -1.781
H 1.589 -0.688 0.263
H 1.748 -0.670 -1.499
H 0.839 1.621 -1.588
H 2.002 1.688 -0.268
H 0.270 1.407 1.399
H -0.558 2.442 0.239
H -1.989 0.643 -0.342
H -0.626 -1.683 2.047

SMILES: N#C[C@@H]1CCC[C@@H]1OO